Computed conformers (gas phase, atoms numbered as in the SMILES, hydrogens last, machine-learned potential, ±0.4 kJ/mol):

COC(=O)CC(=S)OCSC

| conformer | shape | relative energy (kJ/mol) |
| --- | --- | --- |
| 1 | C1-O2-C3-O4 0°; O2-C3-C5-C6 177°; C3-C5-C6-S7 -111°; C5-C6-O8-C9 -174°; C6-O8-C9-S10 77° | 0.00 |
| 2 | C1-O2-C3-O4 2°; O2-C3-C5-C6 35°; C3-C5-C6-S7 87°; C5-C6-O8-C9 172°; C6-O8-C9-S10 -80° | 2.95 |
| 3 | C1-O2-C3-O4 -1°; O2-C3-C5-C6 -51°; C3-C5-C6-S7 132°; C5-C6-O8-C9 -177°; C6-O8-C9-S10 83° | 3.91 |
| 4 | C1-O2-C3-O4 1°; O2-C3-C5-C6 -175°; C3-C5-C6-S7 -104°; C5-C6-O8-C9 -176°; C6-O8-C9-S10 -180° | 4.90 |
| 5 | C1-O2-C3-O4 0°; O2-C3-C5-C6 3°; C3-C5-C6-S7 99°; C5-C6-O8-C9 177°; C6-O8-C9-S10 -179° | 6.68 |

COC(=O)CC(=S)OCc1ccc(N)cc1

| conformer | shape | relative energy (kJ/mol) |
| --- | --- | --- |
| 1 | C1-O2-C3-O4 -3°; O2-C3-C5-C6 -36°; C3-C5-C6-S7 117°; C5-C6-O8-C9 166°; C6-O8-C9-C10 -86° | 0.00 |
| 2 | C1-O2-C3-O4 4°; O2-C3-C5-C6 59°; C3-C5-C6-S7 -145°; C5-C6-O8-C9 -179°; C6-O8-C9-C10 172° | 3.55 |
| 3 | C1-O2-C3-O4 0°; O2-C3-C5-C6 174°; C3-C5-C6-S7 106°; C5-C6-O8-C9 180°; C6-O8-C9-C10 87° | 4.15 |
| 4 | C1-O2-C3-O4 -1°; O2-C3-C5-C6 -24°; C3-C5-C6-S7 -89°; C5-C6-O8-C9 -176°; C6-O8-C9-C10 177° | 4.35 |
| 5 | C1-O2-C3-O4 2°; O2-C3-C5-C6 30°; C3-C5-C6-S7 86°; C5-C6-O8-C9 174°; C6-O8-C9-C10 -175° | 4.95 |

COC(=O)COC(=S)CC(=O)O

| conformer | shape | relative energy (kJ/mol) |
| --- | --- | --- |
| 1 | C1-O2-C3-O4 -1°; O2-C3-C5-O6 -174°; C3-C5-O6-C7 73°; C5-O6-C7-S8 7°; O6-C7-C9-C10 76°; hydrogen bond O12-H···O4 1.88 Å | 0.00 |
| 2 | C1-O2-C3-O4 0°; O2-C3-C5-O6 -171°; C3-C5-O6-C7 76°; C5-O6-C7-S8 0°; O6-C7-C9-C10 -73° | 0.20 |
| 3 | C1-O2-C3-O4 -3°; O2-C3-C5-O6 -14°; C3-C5-O6-C7 -75°; C5-O6-C7-S8 2°; O6-C7-C9-C10 73° | 3.00 |
| 4 | C1-O2-C3-O4 5°; O2-C3-C5-O6 17°; C3-C5-O6-C7 72°; C5-O6-C7-S8 2°; O6-C7-C9-C10 89° | 4.73 |
| 5 | C1-O2-C3-O4 0°; O2-C3-C5-O6 177°; C3-C5-O6-C7 179°; C5-O6-C7-S8 -4°; O6-C7-C9-C10 -76° | 6.36 |